Calculated heats of reaction (gas phase, 298.15 K, from a machine-learned potential, ±0.9 kcal/mol)

reaction: heat of reaction (kcal/mol); Gibbs energy of reaction (kcal/mol); log10 K
C#Cc1ccc2ccc(C(F)(F)F)cc2n1 + C → C#C + Cc1ccc2ccc(C(F)(F)F)cc2n1: 4.0; 3.4; -2.5
C#Cc1ccc2ccc(C(F)(F)F)cc2n1 + [H][H] → C=Cc1ccc2ccc(C(F)(F)F)cc2n1: -44.2; -35.4; 25.9
C#Cc1ccc2ccc(C(F)(F)F)cc2n1 + O[N+](=O)[O-] → C#Cc1ccc2cc([N+](=O)[O-])c(C(F)(F)F)cc2n1 + O: -21.2; -19.5; 14.3
C#Cc1ccc2ccc(C(F)(F)F)cc2n1 + C → C#Cc1ccc2ccc(C)cc2n1 + FC(F)F: 4.3; 2.1; -1.5